Calculated electron affinities of radicals (gas phase, 298.15 K, from a machine-learned potential, ±2 kJ/mol)

radical: anion; electron affinity (kJ/mol)
O=S(=O)([C]1CCCS1)c1cnsc1: O=S(=O)(c1cnsc1)[C-]1CCCS1; 212